Bonds broken and formed, computed (isolated molecules, 298.15 K, bond dissociation enthalpies in kJ/mol, ±2 kJ/mol)

CS(=O)(=O)COC(=O)C(N)C=O + BrBr → CS(=O)(=O)COC(=O)C(N)Br + O=CBr: ΔH -51.4 kJ/mol
  broken: C-C in CS(=O)(=O)COC(=O)C(N)C=O 256.5, Br-Br in BrBr 192.5
  formed: C-Br in CS(=O)(=O)COC(=O)C(N)Br 217.3, C-Br in O=CBr 283.1

CS(=O)(=O)COC(=O)C(N)CN + CCl → C + CS(=O)(=O)COC(=O)C(N)C(N)Cl: ΔH -55.3 kJ/mol
  broken: H-C in CS(=O)(=O)COC(=O)C(N)CN 384.1, C-Cl in CCl 349.7
  formed: H-C in C 438.0, C-Cl in CS(=O)(=O)COC(=O)C(N)C(N)Cl 351.1